## Reaction energies, computed (isolated molecules, 298.15 K, ±3 kJ/mol)

reaction                                                                              type                                ΔH (kJ/mol)  ΔG (kJ/mol)
COc1ccc2cccc(S)c2c1 + chlorine, ClCl ⇌ Sc1cccc2ccc(OCCl)cc12 + hydrogen chloride, Cl  chlorination of a saturated carbon  -124.9       -120.9
CC(N)(O)Cl + methane, C ⇌ ethane, CC + NC(O)Cl                                        exchange of groups with methane     33.5         28.6
NCSSCB(O)O + chlorine, ClCl ⇌ NCSSC(Cl)B(O)O + hydrogen chloride, Cl                  chlorination of a saturated carbon  -112.4       -109.9